Electron affinities of radicals, calculated (gas phase, 298.15 K, machine-learned potential, ±0.5 kcal/mol)

| radical | anion | electron affinity (kcal/mol) |
| --- | --- | --- |
| [CH2]C(=O)c1ccc2nc(CC)[nH]c2c1 | [CH2-]C(=O)c1ccc2nc(CC)[nH]c2c1 | 47.1 |
| C=C[C](CC(=O)O)S(C)=O | C=C[C-](CC(=O)O)S(C)=O | 49.2 |
| CCc1ccc2c(c1)[N]C=C2 | CCc1ccc2cc[n-]c2c1 | 55.1 |
| CCC1CCN(C([NH])=O)C1 | CCC1CCN(C([NH-])=O)C1 | 57.6 |
| C=CC([CH]C(=O)O)S(C)=O | C=CC([CH-]C(=O)O)S(C)=O | 57.7 |
| [CH2]S(=O)C(C=C)CC(=O)O | C=CC(CC(=O)O)S([CH2-])=O | 61.5 |
| NC(=O)c1cccc(C(=O)OC[S])c1 | NC(=O)c1cccc(C(=O)OC[S-])c1 | 62.6 |
| [S]c1ncon1 | [S-]c1ncon1 | 69.5 |
| C=Cc1ccnc([O])n1 | C=Cc1ccnc([O-])n1 | 75.4 |
| [NH]C(=O)c1cccc(C(=O)OCS)c1 | [NH-]C(=O)c1cccc(C(=O)OCS)c1 | 75.5 |
| CCC1=Nc2ccc(C(C)=O)cc2[N]1 | CCc1nc2ccc(C(C)=O)cc2[n-]1 | 79.4 |
| C=CC(CC([O])=O)S(C)=O | C=CC(CC(=O)[O-])S(C)=O | 89.0 |